Bond strengths, calculated (isolated molecules, 298.15 K, machine-learned potential, ±0.02 eV)

C=Cc1cc2cccc(SC)c2[nH]1

bond,radicals formed,bond dissociation enthalpy (eV)
C-C,[CH]=C + CSc1cccc2c[c][nH]c12,5.429
C-H,C=Cc1[c]c2cccc(SC)c2[nH]1 + [H],5.196
C-H,C=Cc1cc2cc[c]c(SC)c2[nH]1 + [H],4.931
C-H,C=Cc1cc2[c]ccc(SC)c2[nH]1 + [H],4.910
C-H,C=Cc1cc2c[c]cc(SC)c2[nH]1 + [H],4.900
C-H,[CH]=Cc1cc2cccc(SC)c2[nH]1 + [H],4.818
C-H,C=[C]c1cc2cccc(SC)c2[nH]1 + [H],4.493
C-H,[CH2]Sc1cccc2cc(C=C)[nH]c12 + [H],4.103
N-H,C=CC1=Cc2cccc(SC)c2[N]1 + [H],3.992
C-S,C=Cc1cc2ccc[c]c2[nH]1 + C[S],3.858
C-S,C=Cc1cc2cccc([S])c2[nH]1 + [CH3],2.735

C#Cc1cc2ccc(C=O)cc2o1

bond,radicals formed,bond dissociation enthalpy (eV)
C-C,[C]#C + O=Cc1ccc2c[c]oc2c1,6.334
C-H,[C]#Cc1cc2ccc(C=O)cc2o1 + [H],5.529
C-H,C#Cc1[c]c2ccc(C=O)cc2o1 + [H],5.247
C-H,C#Cc1cc2ccc(C=O)[c]c2o1 + [H],5.031
C-H,C#Cc1cc2c[c]c(C=O)cc2o1 + [H],4.947
C-H,C#Cc1cc2[c]cc(C=O)cc2o1 + [H],4.933
C-C,C#Cc1cc2cc[c]cc2o1 + [CH]=O,4.327
C-H,C#Cc1cc2ccc([C]=O)cc2o1 + [H],3.947